# Proton affinities (computed, isolated molecules, 298.15 K, ±2 kJ/mol)

## Nc1ccc2nc(N)[nH]c2c1

ion formed: atom, proton affinity (kJ/mol)
Nc1ccc2[nH+]c(N)[nH]c2c1: N, 988
Nc1nc2ccc([NH3+])cc2[nH]1: N, 911
Nc1ccc2nc([NH3+])[nH]c2c1: N, 852

## NCc1cnc(C(=O)O)nc1

NCc1cnc(C(=O)O)[nH+]c1: N, 916
NCc1cnc(C(O)=[OH+])nc1: O, 871
[NH3+]Cc1cnc(C(=O)O)nc1: N, 856

## N#Cc1noc(N(COC2CCCCCCC2)OC(F)F)n1

N#Cc1noc(N(COC2CCCCCCC2)OC(F)F)[nH+]1: N, 840
N#Cc1noc(N(C[OH+]C2CCCCCCC2)OC(F)F)n1: O, 828
N#Cc1nc(N(COC2CCCCCCC2)OC(F)F)o[nH+]1: N, 804
N#Cc1noc([NH+](COC2CCCCCCC2)OC(F)F)n1: N, 783
[NH+]#Cc1noc(N(COC2CCCCCCC2)OC(F)F)n1: N, 768

## O=C(Nc1ccccn1)c1cccc(O)c1

O=C(Nc1cccc[nH+]1)c1cccc(O)c1: N, 972
Oc1cccc(C(=[OH+])Nc2ccccn2)c1: O, 951
O=C(Nc1ccccn1)c1cccc([OH2+])c1: O, 743